Computed bonds broken and formed (gas phase, 298.15 K, bond dissociation enthalpies in kJ/mol, machine-learned potential, ±2 kJ/mol)

C#CC1CCCN1C#N + ammonia (N) → N#CN + C#CC1CCCN1
Broken: C-N in C#CC1CCCN1C#N 453, N-H in ammonia (N) 449
Formed: C-N in N#CN 489, N-H in C#CC1CCCN1 393
ΔH = 902 - 882 = 20 kJ/mol